Computed geometry (gas phase, Å, at the energy minimum)

24
C12H10ClN
C -1.20 1.63 -0.50
C -0.78 0.36 -0.90
H -2.04 -0.71 0.47
C -1.08 -0.84 -0.04
H 0.27 -0.76 -2.39
H 1.30 0.47 0.53
Cl -1.56 -3.25 1.77
C -0.16 2.60 -2.45
H 0.82 1.21 -3.77
C 2.04 -0.72 2.15
C 0.25 1.33 -2.85
H -1.22 3.72 -0.96
H -1.76 1.75 0.41
H 2.94 -0.13 2.28
N 1.89 -1.76 2.98
C 1.12 -0.38 1.16
C -0.17 -2.22 1.87
C -0.03 -1.14 1.00
C -0.06 0.22 -2.08
C 0.79 -2.50 2.83
H 0.66 -3.34 3.49
C -0.89 2.74 -1.27
H -1.21 -1.73 -0.67
H 0.08 3.47 -3.05
SMILES: Clc1cnccc1Cc1ccccc1